Tautomeric equilibria (calculated, gas phase, 298.15 K, machine-learned potential, ±1 kJ/mol):

| tautomer A | tautomer B | ΔH (A to B) (kJ/mol) | ΔG (A to B) (kJ/mol) |
| --- | --- | --- | --- |
| CC(N)=CCO | CC(=N)CCO | -19 | -18 |
| C=C(N)CCO | CC(=N)CCO | -26 | -25 |
| CC(N)=CN | CC(=N)CN | -2 | 0 |
| C=C(N)CN | CC(=N)CN | -14 | -16 |
| CC(N)C=N | CC(=N)CN | -12 | -12 |
| C=C(N)CO | CC(=N)CO | -25 | -27 |
| CC(N)C=O | CC(=N)CO | 3 | 3 |
| CC(N)=CO | CC(=N)CO | -14 | -15 |